# Conformers of O=C(N[C@@H]1C[C@@H]2NCN[C@@H]3CCC[C@@]23C1)n1cccn1 (calculated, isolated molecules, atoms numbered as in the SMILES, hydrogens last, from a machine-learned potential, ±0.1 kcal/mol)

conformer	shape	ΔE (kcal/mol)
1	O1-C2-N3-C4 1°; C2-N3-C4-C5 60°; O1-C2-N16-C17 1°; C5 on C6 equatorial; C11 on C10 equatorial; C13 on C14 equatorial; C15 on C14 axial; hydrogen bond N7-H···O1 2.09 Å	0.00
2	O1-C2-N3-C4 -2°; C2-N3-C4-C5 -118°; O1-C2-N16-C17 -2°; C5 on C6 equatorial; C11 on C10 equatorial; C13 on C14 equatorial; C15 on C14 axial	0.70
3	O1-C2-N3-C4 5°; C2-N3-C4-C5 -74°; O1-C2-N16-C17 1°; C5 on C6 equatorial; C11 on C10 equatorial; C13 on C14 equatorial; C15 on C14 axial	1.04
4	O1-C2-N3-C4 -7°; C2-N3-C4-C5 -175°; O1-C2-N16-C17 -2°; C5 on C6 equatorial; C11 on C10 equatorial; C13 on C14 equatorial; C15 on C14 axial	1.25